# Heats of reaction, computed (isolated molecules, 298.15 K, ±0.5 kcal/mol)

reaction: type | ΔH (kcal/mol) | ΔG (kcal/mol)
CSSCCO + C (methane) = CCSSC + CO (methanol): exchange of groups with methane | 6.8 | 4.1